Calculated heats of reaction (isolated molecules, 298.15 K, ±0.03 eV)

| reaction | type | heat of reaction (eV) | Gibbs energy of reaction (eV) |
| --- | --- | --- | --- |
| CC1COCCC1C#N + chlorine (ClCl) -> CC1COC(Cl)CC1C#N + hydrogen chloride (Cl) | chlorination of a saturated carbon | -1.455 | -1.428 |
| CC1COCCC1C#N + chlorine (ClCl) -> CC1C(C#N)CCOC1Cl + hydrogen chloride (Cl) | chlorination of a saturated carbon | -1.442 | -1.408 |
| C=C(C=CC1CC1)C(C)C + chlorine (ClCl) -> C=C(C=CC1(Cl)CC1)C(C)C + hydrogen chloride (Cl) | chlorination of a saturated carbon | -1.240 | -1.207 |
| C=C(C=CC1CC1)C(C)C + methane (C) -> C=CC(C)C + CC=CC1CC1 | exchange of groups with methane | 0.338 | 0.205 |
| CCc1ccnc(C#N)c1 + water (O) -> CCc1ccnc(C(N)=O)c1 | addition of water to the C≡N bond | -1.061 | -0.568 |
| CCc1ccnc(C#N)c1 + methane (C) -> ethane (CC) + Cc1ccnc(C#N)c1 | exchange of groups with methane | 0.114 | 0.057 |